Computed proton affinities of O=C(O)n1nnnc1Cl (isolated molecules, 298.15 K, machine-learned potential, ±0.5 kcal/mol):

ion formed: atom; proton affinity (kcal/mol)
O=C(O)n1nn[nH+]c1Cl: N; 196.3
O=C(O)n1n[nH+]nc1Cl: N; 194.3
O=C(O)n1[nH+]nnc1Cl: N; 183.5
OC(=[OH+])n1nnnc1Cl: O; 173.6
O=C([OH2+])n1nnnc1Cl: O; 151.1